Enthalpies of homolysis, computed (gas phase, 298.15 K, ±2 kJ/mol):

CP(C)COC(=S)CC1CO1

| bond | radicals formed | enthalpy of homolysis (kJ/mol) |
| --- | --- | --- |
| C-O | [CH2]P(C)C + [O]C(=S)CC1CO1 | 245.0 |
| C-P | C[P]C + [CH2]OC(=S)CC1CO1 | 298.5 |
| C-P | [CH3] + C[P]COC(=S)CC1CO1 | 315.2 |
| C-C | [CH2]C(=S)OCP(C)C + [CH]1CO1 | 355.9 |
| C-C | CP(C)CO[C]=S + [CH2]C1CO1 | 359.5 |
| C-H | CP(C)COC(=S)[CH]C1CO1 + [H] | 363.3 |
| C-O | CP(C)C[O] + S=[C]CC1CO1 | 365.0 |
| C-H | CP(C)[CH]OC(=S)CC1CO1 + [H] | 398.9 |
| C-H | [CH2]P(C)COC(=S)CC1CO1 + [H] | 411.2 |
| C-H | CP(C)COC(=S)C[C]1CO1 + [H] | 432.5 |
| C-H | CP(C)COC(=S)CC1[CH]O1 + [H] | 436.7 |

CP(C)COC(=S)CCc1ccccc1

| bond | radicals formed | enthalpy of homolysis (kJ/mol) |
| --- | --- | --- |
| C-O | [CH2]P(C)C + [O]C(=S)CCc1ccccc1 | 249.6 |
| C-C | [CH2]C(=S)OCP(C)C + [CH2]c1ccccc1 | 290.7 |
| C-P | C[P]C + [CH2]OC(=S)CCc1ccccc1 | 304.8 |
| C-P | [CH3] + C[P]COC(=S)CCc1ccccc1 | 313.9 |
| C-H | CP(C)COC(=S)C[CH]c1ccccc1 + [H] | 372.9 |
| C-O | CP(C)C[O] + S=[C]CCc1ccccc1 | 373.0 |
| C-H | CP(C)COC(=S)[CH]Cc1ccccc1 + [H] | 374.9 |
| C-C | CP(C)CO[C]=S + [CH2]Cc1ccccc1 | 383.5 |
| C-H | CP(C)[CH]OC(=S)CCc1ccccc1 + [H] | 398.3 |
| C-H | [CH2]P(C)COC(=S)CCc1ccccc1 + [H] | 412.2 |
| C-C | [CH2]CC(=S)OCP(C)C + [c]1ccccc1 | 442.2 |
| C-H | CP(C)COC(=S)CCc1[c]cccc1 + [H] | 469.9 |
| C-H | CP(C)COC(=S)CCc1c[c]ccc1 + [H] | 470.8 |
| C-H | CP(C)COC(=S)CCc1cc[c]cc1 + [H] | 472.4 |